# Computed vibrations (isolated molecules, harmonic)

## C=C[C@H](SC)c1nnnn1[C@@H](F)SC, C7H11FN4S2

Harmonic vibrations (cm^-1): 32, 55, 57, 69, 92, 99, 117, 122, 162, 167, 180, 195, 248, 261, 305, 322, 390, 422, 502, 526, 583, 724, 736, 737, 743, 771, 798, 841, 866, 953, 957, 982, 984, 993, 1003, 1010, 1022, 1043, 1078, 1106, 1137, 1203, 1285, 1297, 1306, 1328, 1345, 1363, 1364, 1402, 1458, 1474, 1477, 1481, 1487, 1493, 1560, 1687, 3048, 3053, 3059, 3128, 3140, 3146, 3152, 3153, 3160, 3168, 3245
Zero-point energy: 489.6 kJ/mol
Entropy at 298.15 K (vibrations below 60 cm^-1 counted as 60): 534.5 J/(mol K)
Rotational constants (GHz): 0.708, 0.444, 0.407

## C=C[C@](SC1CCCCC1)(C(=O)O)C1(OCC)CCCCC1, C18H30O3S

Harmonic vibrations (cm^-1): 37, 44, 51, 61, 71, 96, 102, 108, 124, 142, 166, 171, 177, 189, 215, 233, 239, 252, 266, 278, 289, 298, 316, 326, 348, 363, 378, 410, 429, 439, 450, 494, 505, 517, 532, 554, 576, 609, 688, 692, 739, 754, 774, 796, 826, 832, 836, 851, 865, 881, 902, 903, 912, 919, 932, 936, 949, 954, 994, 1003, 1008, 1020, 1026, 1052, 1065, 1068, 1090, 1093, 1109, 1118, 1121, 1129, 1135, 1152, 1158, 1169, 1186, 1198, 1201, 1210, 1244, 1252, 1286, 1290, 1297, 1299, 1305, 1313, 1330, 1331, 1338, 1360, 1368, 1368, 1370, 1376, 1381, 1383, 1388, 1389, 1391, 1400, 1405, 1433, 1438, 1478, 1481, 1485, 1489, 1491, 1491, 1494, 1496, 1505, 1508, 1509, 1517, 1539, 1687, 1774, 3008, 3015, 3018, 3022, 3024, 3027, 3027, 3040, 3044, 3046, 3058, 3065, 3066, 3073, 3075, 3076, 3080, 3084, 3086, 3086, 3100, 3103, 3127, 3128, 3130, 3133, 3148, 3174, 3243, 3756
Zero-point energy: 1207.3 kJ/mol
Entropy at 298.15 K (vibrations below 60 cm^-1 counted as 60): 660.2 J/(mol K)
Rotational constants (GHz): 0.497, 0.167, 0.156

## C=C[C@H](S[C@H]1N[C@H]1NC)[C@]1(N(O)C(F)F)CCNC1, C11H20F2N4OS

Harmonic vibrations (cm^-1): 35, 46, 56, 72, 74, 87, 105, 108, 140, 172, 179, 194, 208, 220, 228, 267, 283, 305, 322, 330, 363, 366, 371, 458, 504, 517, 523, 555, 581, 596, 635, 668, 688, 721, 742, 758, 790, 801, 824, 853, 867, 884, 910, 947, 951, 959, 972, 975, 996, 1021, 1058, 1061, 1070, 1080, 1100, 1112, 1113, 1116, 1132, 1137, 1165, 1169, 1177, 1201, 1223, 1244, 1250, 1272, 1278, 1290, 1308, 1312, 1335, 1339, 1345, 1361, 1375, 1383, 1429, 1439, 1451, 1470, 1474, 1475, 1487, 1505, 1508, 1513, 1522, 1527, 1686, 2991, 3044, 3057, 3068, 3080, 3090, 3092, 3115, 3122, 3137, 3142, 3148, 3148, 3159, 3166, 3246, 3471, 3503, 3534, 3603
Zero-point energy: 853.1 kJ/mol
Entropy at 298.15 K (vibrations below 60 cm^-1 counted as 60): 602.0 J/(mol K)
Rotational constants (GHz): 0.466, 0.280, 0.203

## C=C[C@H](S[C@H]1N[C@H]1NC)[C@@]1(N(O)C(F)F)CCNC1, C11H20F2N4OS

Harmonic vibrations (cm^-1): 25, 32, 45, 62, 84, 93, 95, 115, 122, 156, 161, 185, 210, 216, 258, 268, 277, 289, 315, 334, 354, 366, 392, 411, 432, 519, 532, 544, 565, 600, 604, 613, 671, 711, 714, 761, 778, 801, 817, 854, 890, 900, 918, 932, 951, 970, 986, 992, 998, 1013, 1038, 1073, 1081, 1086, 1117, 1135, 1137, 1144, 1148, 1152, 1166, 1172, 1176, 1184, 1216, 1236, 1251, 1265, 1269, 1292, 1307, 1311, 1323, 1346, 1347, 1363, 1389, 1399, 1406, 1417, 1447, 1460, 1463, 1471, 1492, 1500, 1510, 1516, 1530, 1538, 1679, 2980, 3006, 3014, 3064, 3072, 3086, 3088, 3090, 3101, 3136, 3136, 3145, 3157, 3159, 3189, 3234, 3500, 3537, 3539, 3590
Zero-point energy: 851.2 kJ/mol
Entropy at 298.15 K (vibrations below 60 cm^-1 counted as 60): 606.3 J/(mol K)
Rotational constants (GHz): 0.488, 0.270, 0.221

## C=C[C@H](S[C@H]1N[C@@H]1NC)[C@]1(N(O)C(F)F)CCNC1, C11H20F2N4OS

Harmonic vibrations (cm^-1): 20, 51, 58, 71, 90, 95, 103, 111, 122, 155, 178, 187, 211, 214, 232, 256, 277, 306, 322, 344, 369, 376, 392, 424, 430, 477, 513, 532, 550, 606, 612, 678, 715, 746, 771, 790, 817, 822, 826, 846, 884, 914, 934, 937, 955, 968, 973, 998, 1012, 1019, 1040, 1049, 1091, 1103, 1104, 1136, 1136, 1146, 1148, 1150, 1171, 1178, 1186, 1201, 1208, 1229, 1255, 1257, 1265, 1280, 1291, 1303, 1318, 1325, 1328, 1337, 1363, 1397, 1406, 1428, 1442, 1460, 1466, 1486, 1504, 1504, 1514, 1520, 1527, 1535, 1682, 2984, 2995, 3001, 3088, 3093, 3098, 3099, 3109, 3113, 3126, 3137, 3141, 3158, 3159, 3162, 3236, 3489, 3502, 3520, 3548
Zero-point energy: 852.5 kJ/mol
Entropy at 298.15 K (vibrations below 60 cm^-1 counted as 60): 603.5 J/(mol K)
Rotational constants (GHz): 0.509, 0.239, 0.190

## C=C[C@]([N+](=O)[O-])([C@]1(C(N)=O)[C@@H](S)[C@@H]1SC)S(=O)(=O)CS(N)(=O)=O, C9H15N3O7S4

Harmonic vibrations (cm^-1): 33, 48, 52, 57, 76, 78, 91, 98, 105, 119, 136, 144, 150, 156, 163, 176, 191, 206, 225, 232, 237, 248, 257, 268, 282, 305, 333, 342, 346, 352, 364, 376, 401, 440, 465, 484, 492, 517, 522, 571, 574, 592, 605, 644, 650, 710, 724, 738, 761, 766, 788, 793, 823, 858, 895, 908, 913, 922, 963, 965, 985, 991, 996, 1007, 1054, 1059, 1104, 1105, 1118, 1146, 1155, 1191, 1202, 1213, 1252, 1266, 1309, 1340, 1366, 1368, 1389, 1403, 1410, 1433, 1443, 1463, 1476, 1490, 1600, 1600, 1636, 1680, 1747, 2692, 3036, 3050, 3115, 3146, 3150, 3152, 3154, 3175, 3210, 3251, 3518, 3594, 3645, 3732
Zero-point energy: 701.9 kJ/mol
Entropy at 298.15 K (vibrations below 60 cm^-1 counted as 60): 714.2 J/(mol K)
Rotational constants (GHz): 0.290, 0.180, 0.153